## Enthalpies of isomers, computed (isolated molecules, 298.15 K, ±0.9 kJ/mol)

### C7H9F3O

| isomer | relative enthalpy (kJ/mol) |
| --- | --- |
| C=CCOC/C=C/C(F)(F)F | 0.0 |
| C=CCOC/C=C\C(F)(F)F | 12.8 |

### C7H11NS2

| isomer | relative enthalpy (kJ/mol) |
| --- | --- |
| CS[C@H]1C[C@@H](S)C[C@@H]1C#N | 0.0 |
| CS[C@H]1C[C@H](S)C[C@@H]1C#N | 2.0 |
| CS[C@H]1C[C@H](S)C[C@H]1C#N | 5.3 |
| CS[C@H]1C[C@@H](S)C[C@H]1C#N | 7.4 |

### C14H25NO5S

| isomer | relative enthalpy (kJ/mol) |
| --- | --- |
| COC(=O)[C@H]1CC[C@@H](S(=O)(=O)NC2CCCCC2)[C@@H]1CO | 0.0 |
| COC(=O)[C@H]1CC[C@H](S(=O)(=O)NC2CCCCC2)[C@@H]1CO | 4.6 |
| COC(=O)[C@H]1CC[C@H](S(=O)(=O)NC2CCCCC2)[C@H]1CO | 9.8 |
| COC(=O)[C@H]1CC[C@@H](S(=O)(=O)NC2CCCCC2)[C@H]1CO | 11.8 |